Distorted molecules, computed positions (Å) and forces (eV/Å, ±0.009). Atoms in the order of the SMILES, hydrogens last

OCNC(=S)NCc1ccccc1

Energy above the relaxed shape: 0.475 eV

25
positions, forces
O 2.410 -2.873 1.633 1.703 -0.218 -0.967
C 1.223 -2.558 1.006 -0.764 -1.801 -0.345
N 1.173 -1.271 0.434 -1.205 2.106 0.895
C 1.877 -0.934 -0.661 -1.043 -0.145 0.714
S 2.806 -2.004 -1.451 1.329 -1.383 -0.899
N 1.713 0.296 -1.135 -0.207 2.374 -0.173
C 1.067 1.409 -0.373 1.674 -0.107 -0.764
C -0.407 1.267 -0.271 -1.345 0.635 1.393
C -1.183 0.716 -1.292 -1.084 0.529 1.232
C -2.573 0.645 -1.167 1.069 1.219 2.658
C -3.213 1.130 0.013 -0.532 -0.343 -0.916
C -2.481 1.684 1.041 2.433 -0.317 -1.165
C -1.053 1.749 0.900 -1.251 -0.662 -0.928
H 3.057 -2.977 0.879 -0.764 0.158 1.165
H 0.980 -3.314 0.231 0.236 0.419 0.170
H 0.452 -2.645 1.751 -0.327 0.269 0.321
H 0.537 -0.585 0.901 1.038 -0.867 -0.862
H 2.336 0.536 -1.908 -0.431 -0.185 0.574
H 1.342 2.339 -0.932 -0.265 -0.727 0.502
H 1.539 1.479 0.633 -0.345 0.010 -0.559
H -0.710 0.340 -2.143 0.633 -0.544 -1.218
H -3.145 0.208 -1.902 -1.128 -0.834 -1.577
H -4.311 1.075 0.111 0.716 -0.057 -0.187
H -2.916 2.054 1.927 -0.529 0.277 0.740
H -0.491 2.146 1.720 0.393 0.191 0.198

Bond to hydrogen, length, relaxed length, force on H away from its neighbour:
O1–H14 0.999 0.966 -1.391
C2–H15 1.110 1.090 -0.456
C2–H16 1.076 1.084 0.435
N3–H17 1.046 1.005 -1.585
N6–H18 1.021 1.004 -0.741
C7–H19 1.119 1.090 -0.920
C7–H20 1.113 1.094 -0.651
C9–H21 1.044 1.082 1.476
C10–H22 1.029 1.080 2.108
C11–H23 1.104 1.081 -0.726
C12–H24 1.054 1.081 0.938
C13–H25 1.070 1.083 0.429

CC#C[C@H]1[C@@H]2[C@H](Cl)[C@H]12

Energy above the relaxed shape: 2.705 eV

15
positions, forces
C -0.953 1.274 -2.931 1.475 6.138 -0.521
C -0.519 0.641 -1.784 -2.565 4.219 -6.486
C -0.186 -0.017 -0.939 3.728 -8.509 12.662
C 0.179 -0.900 0.438 0.461 0.748 -5.524
C 1.038 -0.205 1.347 5.882 3.839 2.146
C 0.755 -0.927 2.644 -0.100 -1.822 -2.666
Cl 1.005 -2.685 2.671 0.292 -0.238 0.595
C -0.266 -0.467 1.744 -4.859 0.621 0.891
H -0.889 0.769 -3.806 0.464 -2.043 -2.450
H -1.975 1.633 -2.881 0.031 0.419 0.250
H -0.132 2.269 -3.127 -2.666 -2.498 0.472
H 0.494 -1.908 0.220 -0.580 -0.268 -0.166
H 1.635 0.774 1.450 -1.159 -1.720 -1.040
H 0.912 -0.451 3.555 0.306 0.677 1.220
H -1.075 0.206 1.822 -0.710 0.438 0.615

Bond to hydrogen, length, relaxed length, force on H away from its neighbour:
C1–H9 1.012 1.088 3.166
C1–H10 1.084 1.088 0.121
C1–H11 1.305 1.088 -3.653
C4–H12 1.078 1.084 0.115
C5–H13 1.151 1.074 -2.157
C6–H14 1.040 1.080 1.425
C8–H15 1.055 1.075 0.869

NC(=O)[C@H]1N[C@H]1c1ccc(Cl)cc1

Energy above the relaxed shape: 4.768 eV

22
positions, forces
N 0.356 -1.742 1.923 -1.807 5.598 2.166
C -0.929 -1.780 1.410 7.254 13.814 7.382
O -1.350 -2.640 0.911 -7.141 -11.430 -6.986
C -1.582 -0.206 1.620 -3.503 -13.518 3.632
N -0.808 0.850 1.975 -0.830 3.291 2.636
C -1.395 0.630 0.664 2.664 6.915 -9.353
C -0.222 0.521 -0.389 -0.665 2.324 1.664
C 0.909 1.400 -0.225 -1.283 -2.595 0.943
C 1.915 1.211 -1.137 3.588 1.412 -2.370
C 1.819 0.437 -2.324 -2.583 0.691 1.415
Cl 3.149 0.444 -3.482 -1.188 -0.257 0.718
C 0.496 -0.166 -2.493 6.850 -2.807 -7.074
C -0.376 -0.229 -1.551 0.152 2.951 4.429
H 0.717 -0.747 2.160 -0.769 -2.704 -0.616
H 0.960 -2.387 1.615 2.682 -2.713 -1.246
H -2.637 -0.437 1.819 0.312 0.629 1.071
H -1.552 1.396 2.446 1.490 0.559 0.378
H -2.269 1.278 0.339 1.346 -0.636 0.273
H 1.130 1.873 0.750 -0.510 0.032 -0.913
H 2.897 1.816 -1.104 -1.622 -0.994 0.462
H 0.455 -0.933 -3.430 -0.312 2.147 2.085
H -1.229 -0.698 -1.636 -4.127 -2.705 -0.694

Bond to hydrogen, length, relaxed length, force on H away from its neighbour:
N1–H14 1.085 1.004 -2.871
N1–H15 0.936 1.003 4.011
C4–H16 1.098 1.082 -0.238
N5–H17 1.036 1.012 -0.604
C6–H18 1.136 1.083 -1.477
C8–H19 1.106 1.081 -0.893
C9–H20 1.154 1.079 -1.888
C12–H21 1.212 1.079 -2.961
C13–H22 0.977 1.082 4.961

C=CC[C@H](CCC#N)OC(C)=O

Energy above the relaxed shape: 0.645 eV

25
positions, forces
C -2.813 -1.380 2.097 -1.950 -1.848 1.074
C -2.268 -0.553 1.247 0.950 0.875 -1.121
C -1.028 0.228 1.550 0.132 1.294 0.162
C 0.150 -0.077 0.634 -0.218 2.661 0.111
C 1.405 0.762 1.015 -1.489 -1.720 1.067
C 2.602 0.477 0.174 -0.528 1.050 -2.531
C 2.514 1.151 -1.182 0.261 -1.638 3.708
N 2.445 1.729 -2.153 -0.174 1.397 -2.603
O -0.276 0.295 -0.693 -0.234 0.122 0.728
C 0.109 -0.526 -1.672 -2.813 4.111 -2.745
C -0.404 0.020 -3.043 -2.331 -2.032 2.240
O 0.778 -1.454 -1.539 2.714 -4.023 0.670
H -3.713 -1.993 1.842 0.875 0.736 0.122
H -2.475 -1.519 3.125 0.206 0.134 -0.360
H -2.677 -0.417 0.241 0.106 -0.149 0.363
H -1.241 1.318 1.449 0.059 -0.558 -0.054
H -0.702 0.112 2.590 -0.164 -0.289 -0.109
H 0.368 -1.090 0.667 0.507 -1.946 -0.120
H 1.603 0.433 2.047 0.222 0.238 -0.199
H 1.130 1.794 1.058 -0.005 0.714 -0.151
H 2.732 -0.548 -0.061 -0.014 -1.132 0.136
H 3.489 0.833 0.607 1.206 0.519 0.709
H -0.255 -0.736 -3.774 0.400 -0.458 -0.645
H 0.075 0.903 -3.252 1.187 1.984 -0.565
H -1.513 0.204 -2.989 1.089 -0.044 0.112

Bond to hydrogen, length, relaxed length, force on H away from its neighbour:
C1–H13 1.118 1.080 -1.135
C1–H14 1.091 1.082 -0.292
C2–H15 1.094 1.084 -0.392
C3–H16 1.115 1.094 -0.552
C3–H17 1.096 1.091 -0.122
C4–H18 1.037 1.090 2.004
C5–H19 1.101 1.091 -0.218
C5–H20 1.069 1.091 0.685
C6–H21 1.060 1.090 1.063
C6–H22 1.049 1.090 1.488
C11–H23 1.062 1.083 0.826
C11–H24 1.026 1.089 2.377
C11–H25 1.125 1.087 -1.075

CC(C)[C@H](C=O)CS

Energy above the relaxed shape: 6.985 eV

20
positions, forces
C 1.856 -0.053 -0.076 -1.427 -4.888 0.108
C 0.487 0.560 0.722 3.665 2.436 -4.108
C 0.753 2.130 0.117 -20.058 -12.830 -1.727
C -0.854 -0.146 0.223 3.245 0.784 6.466
C -0.776 -1.532 1.124 -1.518 0.618 -2.570
O -0.788 -2.612 0.489 0.413 2.901 3.357
C -0.845 -0.351 -1.139 -3.076 -3.762 -3.550
S -2.631 -0.995 -1.522 0.101 7.069 -3.293
H 1.938 -1.340 0.172 -0.271 3.505 -0.749
H 2.864 0.264 0.180 -0.384 0.670 0.569
H 1.835 -0.043 -1.256 -0.553 0.328 2.439
H 0.591 0.734 1.779 0.129 -0.851 0.492
H -0.100 2.665 0.513 -0.489 0.504 0.791
H 0.389 2.097 -0.788 -0.139 -0.031 -5.369
H 1.386 2.543 0.403 18.553 10.643 7.013
H -1.658 0.512 0.546 -0.252 -0.263 0.315
H -0.821 -1.185 2.299 0.364 -1.832 -2.328
H -0.296 -1.195 -1.488 0.908 -0.359 0.011
H -0.780 0.411 -1.846 0.292 1.651 -0.652
H -2.653 -2.078 -1.075 0.501 -6.293 2.788

Bond to hydrogen, length, relaxed length, force on H away from its neighbour:
C1–H9 1.313 1.090 -3.593
C1–H10 1.087 1.090 -0.027
C1–H11 1.180 1.090 -2.426
C2–H12 1.076 1.096 0.358
C3–H13 1.082 1.090 0.924
C3–H14 0.976 1.089 5.031
C3–H15 0.808 1.089 22.454
C4–H16 1.088 1.096 0.121
C5–H17 1.226 1.106 -2.763
C7–H18 1.066 1.086 0.749
C7–H19 1.041 1.088 1.669
S8–H20 1.172 1.337 6.870

C[S@](=O)NC(=O)NN

Energy above the relaxed shape: 0.444 eV

15
positions, forces
C 1.594 -1.938 1.224 0.012 -0.052 -0.016
S 0.575 -1.330 -0.118 -0.028 0.065 0.109
O 1.492 -0.965 -1.207 0.047 0.001 -0.037
N 0.102 0.046 0.733 0.364 -0.707 -0.070
C -0.745 1.012 0.181 2.960 -6.869 -4.910
O -1.117 1.873 0.785 -3.433 7.967 5.628
N -1.085 0.780 -1.126 0.059 -0.491 -0.722
N -1.890 1.739 -1.774 0.037 -0.038 0.076
H 0.977 -2.131 2.098 0.000 0.003 0.001
H 2.370 -1.203 1.426 0.007 0.009 0.008
H 2.046 -2.859 0.866 0.000 0.010 0.009
H 0.672 0.393 1.490 0.037 -0.003 -0.016
H -0.364 0.400 -1.722 -0.038 0.034 -0.021
H -2.854 1.487 -1.603 -0.013 0.015 -0.009
H -1.741 2.625 -1.302 -0.012 0.057 -0.032

Bond to hydrogen, length, relaxed length, force on H away from its neighbour:
C1–H9 1.087 1.087 0.000
C1–H10 1.088 1.088 0.013
C1–H11 1.087 1.087 -0.011
N4–H12 1.009 1.009 0.008
N7–H13 1.010 1.010 -0.028
N8–H14 1.011 1.011 0.007
N8–H15 1.015 1.015 0.033